# Conformers (calculated, gas phase, atoms numbered as in the SMILES, hydrogens last, machine-learned potential, ±0.004 eV)

## CC(=O)[C@H]1C[C@H]2CCNC[C@@H]2S1

| conformer | shape | relative energy (eV) |
| --- | --- | --- |
| 1 | C1-C2-C4-C5 168°; C5 on C6 equatorial; S12 on C11 equatorial | 0.000 |
| 2 | C1-C2-C4-C5 -75°; C5 on C6 equatorial; S12 on C11 equatorial | 0.025 |
| 3 | C1-C2-C4-C5 -75°; C5 on C6 equatorial; S12 on C11 equatorial | 0.038 |
| 4 | C1-C2-C4-C5 170° | 0.264 |

## CC(=O)[C@H]1C[C@@H]2CCNC[C@H]2S1

| conformer | shape | relative energy (eV) |
| --- | --- | --- |
| 1 | C1-C2-C4-C5 173°; C5 on C6 equatorial; S12 on C11 equatorial | 0.000 |
| 2 | C1-C2-C4-C5 -52°; C5 on C6 equatorial; S12 on C11 equatorial | 0.100 |
| 3 | C1-C2-C4-C5 173° | 0.248 |

## CC(=O)[C@H]1C[C@H]2CCNCC[C@H]2O1

| conformer | shape | relative energy (eV) |
| --- | --- | --- |
| 1 | C1-C2-C4-C5 -94° | 0.000 |
| 2 | C1-C2-C4-C5 -94° | 0.003 |
| 3 | C1-C2-C4-C5 -139° | 0.017 |
| 4 | C1-C2-C4-C5 -93° | 0.021 |

## CC(=O)[C@H]1C[C@@H]2CCNCC[C@@H]2O1

| conformer | shape | relative energy (eV) |
| --- | --- | --- |
| 1 | C1-C2-C4-C5 -140° | 0.000 |
| 2 | C1-C2-C4-C5 -93° | 0.003 |
| 3 | C1-C2-C4-C5 87° | 0.017 |
| 4 | C1-C2-C4-C5 -141° | 0.027 |

## CC(=O)[C@H]1C[C@H]2CO[C@H]2C[C@@H]([C@@H](C)c2cccc3c[nH]nc23)N1

| conformer | shape | relative energy (eV) |
| --- | --- | --- |
| 1 | C1-C2-C4-C5 -91°; C10-C11-C12-C13 58°; C11-C12-C14-C15 -107° | 0.000 |
| 2 | C1-C2-C4-C5 -88°; C10-C11-C12-C13 -64°; C11-C12-C14-C15 -87° | 0.010 |
| 3 | C1-C2-C4-C5 90°; C10-C11-C12-C13 -173°; C11-C12-C14-C15 125° | 0.021 |
| 4 | C1-C2-C4-C5 157°; C10-C11-C12-C13 -91°; C11-C12-C14-C15 -110°; hydrogen bond N23-H···N21 2.05 Å | 0.053 |
| 5 | C1-C2-C4-C5 -83°; C10-C11-C12-C13 -176°; C11-C12-C14-C15 124° | 0.072 |

## CC(=O)[C@H]1C[C@H]2CO[C@@H]2C[C@@H]([C@H](C)c2cccc3c[nH]nc23)N1

| conformer | shape | relative energy (eV) |
| --- | --- | --- |
| 1 | C1-C2-C4-C5 49°; C10-C11-C12-C13 -50°; C11-C12-C14-C15 81°; hydrogen bond N23-H···N21 2.30 Å | 0.000 |
| 2 | C1-C2-C4-C5 -168°; C10-C11-C12-C13 -59°; C11-C12-C14-C15 -121° | 0.012 |
| 3 | C1-C2-C4-C5 -96°; C10-C11-C12-C13 -63°; C11-C12-C14-C15 -124° | 0.031 |
| 4 | C1-C2-C4-C5 52°; C10-C11-C12-C13 -166°; C11-C12-C14-C15 -102°; hydrogen bond N23-H···N21 2.08 Å | 0.065 |
| 5 | C1-C2-C4-C5 -90°; C10-C11-C12-C13 -161°; C11-C12-C14-C15 -100°; hydrogen bond N23-H···N21 2.11 Å | 0.094 |